Calculated positions (Å), molecules relaxed and distorted. Atoms in the order of the SMILES, hydrogens last

COC[C@H]1C=C[C@@H](S)C=C1:

Relaxed:
22
positions
C 1.918 2.176 -0.009
O 0.989 1.117 0.003
C 0.382 0.951 -1.257
C -0.612 -0.208 -1.189
C 0.093 -1.491 -0.866
C -0.067 -2.143 0.284
C -0.964 -1.651 1.372
S 0.044 -1.085 2.802
C -1.879 -0.559 0.929
C -1.715 0.094 -0.221
H 2.723 1.986 -0.725
H 1.434 3.123 -0.266
H 2.339 2.250 0.990
H 1.146 0.743 -2.017
H -0.140 1.873 -1.546
H -1.037 -0.283 -2.197
H 0.787 -1.870 -1.607
H 0.493 -3.047 0.485
H -1.536 -2.480 1.795
H 0.661 -0.120 2.106
H -2.672 -0.280 1.610
H -2.384 0.907 -0.475

1.091 eV higher:
22
positions
C 1.910 2.149 -0.019
O 0.963 1.115 0.037
C 0.344 0.913 -1.286
C -0.575 -0.241 -1.211
C 0.106 -1.481 -0.891
C -0.060 -2.145 0.323
C -0.970 -1.581 1.384
S 0.061 -1.021 2.731
C -1.850 -0.604 0.982
C -1.660 0.101 -0.168
H 2.706 2.005 -0.686
H 1.387 3.092 -0.324
H 2.327 2.252 1.023
H 1.094 0.713 -1.971
H -0.124 1.847 -1.571
H -0.984 -0.337 -2.205
H 0.762 -1.862 -1.577
H 0.475 -3.065 0.544
H -1.417 -2.495 1.820
H 0.661 -0.130 2.051
H -2.605 -0.300 1.595
H -2.353 0.892 -0.500

COC/C=N/Cc1ccc(C(F)(F)F)cc1:

Relaxed:
28
positions
C -1.298 2.029 2.910
O -1.251 3.341 2.380
C -0.127 3.535 1.551
C -0.281 2.808 0.248
N 0.614 2.019 -0.182
C 0.354 1.358 -1.453
C 0.374 -0.137 -1.271
C -0.700 -0.917 -1.685
C -0.685 -2.298 -1.512
C 0.411 -2.899 -0.914
C 0.469 -4.388 -0.751
F 1.230 -4.958 -1.698
F 0.998 -4.739 0.427
F -0.738 -4.955 -0.830
C 1.493 -2.130 -0.489
C 1.472 -0.756 -0.668
H -0.409 1.824 3.514
H -1.364 1.275 2.121
H -2.182 1.972 3.536
H 0.795 3.203 2.039
H -0.068 4.608 1.369
H -1.216 2.987 -0.296
H -0.601 1.667 -1.893
H 1.151 1.648 -2.140
H -1.559 -0.445 -2.143
H -1.524 -2.898 -1.834
H 2.340 -2.606 -0.016
H 2.298 -0.150 -0.325

4.631 eV higher:
28
positions
C -1.410 1.913 2.891
O -1.210 3.308 2.435
C -0.226 3.522 1.691
C -0.151 2.807 0.228
N 0.669 1.940 -0.281
C 0.369 1.453 -1.445
C 0.396 -0.108 -1.270
C -0.744 -0.977 -1.658
C -0.780 -2.327 -1.428
C 0.441 -2.980 -0.856
C 0.487 -4.451 -0.652
F 1.209 -5.005 -1.729
F 1.032 -4.913 0.478
F -0.746 -4.892 -0.880
C 1.564 -2.100 -0.490
C 1.478 -0.768 -0.732
H -0.426 1.707 3.648
H -1.379 1.236 2.068
H -2.378 2.189 3.530
H 0.866 3.332 2.158
H 0.009 4.698 1.343
H -1.274 2.999 -0.267
H -0.578 1.714 -2.025
H 1.145 1.727 -2.052
H -1.552 -0.412 -2.243
H -1.654 -2.825 -1.981
H 2.273 -2.636 0.055
H 2.312 -0.205 -0.305

O=C(S)CBr:

0.567 eV higher:
8
positions
O 1.728 0.330 -0.194
C 0.478 0.017 -0.235
S -0.140 -1.033 -1.467
C -0.378 0.462 0.772
Br -2.286 0.510 0.301
H 1.035 -1.385 -1.994
H -0.098 1.491 1.176
H -0.360 -0.179 1.703

Relaxed:
8
positions
O 1.691 0.293 -0.233
C 0.532 -0.030 -0.256
S -0.155 -1.145 -1.452
C -0.409 0.470 0.823
Br -2.271 0.514 0.320
H 1.050 -1.380 -1.985
H -0.109 1.474 1.102
H -0.329 -0.194 1.680

CC(=O)NCC=C=Cc1ccc(C)cc1:

Relaxed:
30
positions
C -1.806 2.264 -0.494
C -2.523 0.942 -0.434
O -2.533 0.163 -1.371
N -3.160 0.669 0.745
C -3.598 -0.678 1.021
C -2.483 -1.580 1.506
C -1.272 -1.151 1.740
C -0.065 -0.659 1.914
C 0.951 -0.538 0.857
C 2.244 -0.138 1.190
C 3.223 -0.008 0.209
C 2.935 -0.267 -1.127
C 3.979 -0.106 -2.196
C 1.634 -0.662 -1.456
C 0.655 -0.796 -0.487
H -2.119 2.951 0.290
H -1.975 2.714 -1.467
H -0.738 2.070 -0.390
H -2.925 1.251 1.530
H -4.004 -1.084 0.098
H -4.402 -0.647 1.758
H -2.724 -2.630 1.635
H 0.218 -0.319 2.904
H 2.489 0.067 2.225
H 4.222 0.299 0.489
H 4.974 -0.028 -1.763
H 3.969 -0.950 -2.883
H 3.798 0.795 -2.782
H 1.385 -0.861 -2.491
H -0.349 -1.083 -0.769

11.968 eV higher:
30
positions
C -1.644 2.501 -0.414
C -2.704 0.958 -0.365
O -2.598 0.113 -1.217
N -3.215 0.659 0.724
C -3.466 -0.737 1.167
C -2.571 -1.637 1.472
C -1.202 -1.191 1.803
C -0.194 -0.632 1.777
C 1.047 -0.501 0.794
C 2.121 -0.199 1.065
C 3.252 0.104 0.326
C 2.944 -0.095 -1.200
C 3.894 0.056 -2.077
C 1.688 -0.549 -1.490
C 0.612 -0.743 -0.405
H -2.214 2.989 0.199
H -2.051 2.740 -1.358
H -0.674 2.060 -0.431
H -3.035 1.219 1.543
H -3.960 -1.129 0.080
H -4.374 -0.664 1.780
H -2.810 -2.608 1.665
H 0.120 -0.246 2.829
H 2.582 0.041 2.149
H 4.277 0.377 0.459
H 4.957 0.017 -1.663
H 4.003 -0.911 -2.908
H 3.802 0.718 -2.760
H 1.300 -0.782 -2.489
H -0.334 -1.121 -0.771